Isomers, calculated (isolated molecules, 298.15 K)

C7H13FO (±0.8 kJ/mol):

isomer	enthalpy above the lowest of these (kJ/mol)
CC(C)[C@H]1C[C@H](F)CO1	0
CC(C)[C@H]1C[C@@H](F)CO1	2

C6H8O3 (±1.7 kJ/mol):

isomer	enthalpy above the lowest of these (kJ/mol)
O=C[C@@H]1C[C@@H](C(=O)O)C1	0
COc1ccc(CO)o1	86
COc1cocc1OC	161

C9H9ClO2S (±2 kJ/mol):

isomer	enthalpy above the lowest of these (kJ/mol)
O=C(O)CSCc1ccc(Cl)cc1	0
O=C(CS)OCc1ccc(Cl)cc1	39
CSc1cccc(C(=O)OCCl)c1	40
O=C1OC[C@H](CCl)[C@H]1c1cccs1	45
O=C(Cc1ccc(Cl)cc1)SCO	48
O=C(CO)SCc1ccc(Cl)cc1	53
COC(=O)c1cccc(SC)c1Cl	62
C=C[C@H](Cl)OC(=O)Cc1cccs1	114